## Conformers (computed, gas phase, atoms numbered as in the SMILES, hydrogens last, from a machine-learned potential, ±0.4 kJ/mol)

### C1CC[C@@H]2ONC[C@H]2C1

conformer  shape                                     energy above the lowest (kJ/mol)
1          O5 on C4 equatorial; C7 on C8 equatorial  0.0
2          differs in other angles                   20.4
3          differs in other angles                   22.7

### CCC/C=C/C(=O)COC(C)=O

conformer  shape                                                                                         energy above the lowest (kJ/mol)
1          C1-C2-C3-C4 -64°; C2-C3-C4-C5 120°; C4-C5-C6-O7 -2°; C5-C6-C8-O9 -178°; C6-C8-O9-C10 73°      0.0
2          C1-C2-C3-C4 -178°; C2-C3-C4-C5 -119°; C4-C5-C6-O7 180°; C5-C6-C8-O9 180°; C6-C8-O9-C10 75°    0.0
3          C1-C2-C3-C4 -64°; C2-C3-C4-C5 120°; C4-C5-C6-O7 -180°; C5-C6-C8-O9 180°; C6-C8-O9-C10 -75°    0.0
4          C1-C2-C3-C4 -178°; C2-C3-C4-C5 -118°; C4-C5-C6-O7 180°; C5-C6-C8-O9 -179°; C6-C8-O9-C10 -75°  0.1
5          C1-C2-C3-C4 -66°; C2-C3-C4-C5 120°; C4-C5-C6-O7 -180°; C5-C6-C8-O9 179°; C6-C8-O9-C10 75°     0.4

### CCC/C=C\C(=O)COC(C)=O

conformer  shape                                                                                      energy above the lowest (kJ/mol)
1          C1-C2-C3-C4 179°; C2-C3-C4-C5 132°; C4-C5-C6-O7 15°; C5-C6-C8-O9 180°; C6-C8-O9-C10 74°    0.0
2          C1-C2-C3-C4 61°; C2-C3-C4-C5 91°; C4-C5-C6-O7 -19°; C5-C6-C8-O9 180°; C6-C8-O9-C10 74°     0.0
3          C1-C2-C3-C4 179°; C2-C3-C4-C5 95°; C4-C5-C6-O7 -26°; C5-C6-C8-O9 -24°; C6-C8-O9-C10 -68°   1.2
4          C1-C2-C3-C4 -65°; C2-C3-C4-C5 127°; C4-C5-C6-O7 32°; C5-C6-C8-O9 24°; C6-C8-O9-C10 69°     1.6
5          C1-C2-C3-C4 -67°; C2-C3-C4-C5 113°; C4-C5-C6-O7 -29°; C5-C6-C8-O9 -23°; C6-C8-O9-C10 -69°  2.7

### Cn1ncnc1C(=O)N(CCOc1cccnc1)C(F)(F)F

conformer  shape                                                                                               energy above the lowest (kJ/mol)
1          N5-C6-C7-O8 150°; C6-C7-N9-C10 -29°; C7-N9-C10-C11 -78°; N9-C10-C11-O12 63°; C10-C11-O12-C13 -176°  0.0
2          N5-C6-C7-O8 -149°; C6-C7-N9-C10 27°; C7-N9-C10-C11 78°; N9-C10-C11-O12 -64°; C10-C11-O12-C13 177°   0.5
3          N5-C6-C7-O8 -146°; C6-C7-N9-C10 19°; C7-N9-C10-C11 80°; N9-C10-C11-O12 -74°; C10-C11-O12-C13 105°   2.8
4          N5-C6-C7-O8 156°; C6-C7-N9-C10 -25°; C7-N9-C10-C11 109°; N9-C10-C11-O12 179°; C10-C11-O12-C13 178°  5.6

### CSCOC(=O)NCC#N

conformer  shape                                                                                   energy above the lowest (kJ/mol)
1          C1-S2-C3-O4 -78°; S2-C3-O4-C5 99°; C3-O4-C5-O6 3°; O4-C5-N7-C8 -169°; C5-N7-C8-C9 92°   0.0
2          C1-S2-C3-O4 72°; S2-C3-O4-C5 -180°; C3-O4-C5-O6 0°; O4-C5-N7-C8 -168°; C5-N7-C8-C9 89°  3.7
3          C1-S2-C3-O4 -71°; S2-C3-O4-C5 178°; C3-O4-C5-O6 0°; O4-C5-N7-C8 -169°; C5-N7-C8-C9 89°  4.1
4          C1-S2-C3-O4 -71°; S2-C3-O4-C5 171°; C3-O4-C5-O6 3°; O4-C5-N7-C8 14°; C5-N7-C8-C9 64°    5.0

### COP(=O)(OC)OC/C=C/CC(C)(C)C

conformer  shape                                                                                        energy above the lowest (kJ/mol)
1          C1-O2-P3-O4 -46°; O2-P3-O5-C6 76°; O2-P3-O7-C8 -151°; P3-O7-C8-C9 -74°; O7-C8-C9-C10 110°    0.0
2          C1-O2-P3-O4 176°; O2-P3-O5-C6 -178°; O2-P3-O7-C8 99°; P3-O7-C8-C9 -74°; O7-C8-C9-C10 112°    2.1
3          C1-O2-P3-O4 -47°; O2-P3-O5-C6 57°; O2-P3-O7-C8 106°; P3-O7-C8-C9 -75°; O7-C8-C9-C10 108°     4.5
4          C1-O2-P3-O4 43°; O2-P3-O5-C6 172°; O2-P3-O7-C8 -83°; P3-O7-C8-C9 -168°; O7-C8-C9-C10 123°    8.1
5          C1-O2-P3-O4 -53°; O2-P3-O5-C6 -57°; O2-P3-O7-C8 -163°; P3-O7-C8-C9 -78°; O7-C8-C9-C10 -111°  8.5